Tautomeric equilibria, computed (isolated molecules, 298.15 K, from a machine-learned potential, ±2 kJ/mol)

tautomer A                 tautomer B            ΔH (A to B) (kJ/mol)  ΔG (A to B) (kJ/mol)  B at equilibrium (%)
N=C1C=CC(c2ccncn2)C=C1     Nc1ccc(-c2ccncn2)cc1  -121.1                -120.7                >99
N=C1C=CC(=C2C=CN=CN2)C=C1  Nc1ccc(-c2ccncn2)cc1  -129.7                -129.1                >99
N=C1C=CC(c2ccncn2)=CC1     Nc1ccc(-c2ccncn2)cc1  -115.5                -114.0                >99
N=C1C=CC(=C2C=CNC=N2)C=C1  Nc1ccc(-c2ccncn2)cc1  -129.9                -129.0                >99
N=c1cc[nH]c(N)n1           Nc1ccnc(N)n1          -83.6                 -82.8                 >99
N=c1ccnc(N)[nH]1           Nc1ccnc(N)n1          -62.1                 -62.1                 >99
N=c1cc[nH]c(=N)[nH]1       Nc1ccnc(N)n1          -81.2                 -80.4                 >99
N=c1nccc(N)[nH]1           Nc1ccnc(N)n1          -89.8                 -88.7                 >99